# Computed geometry (gas phase, Å, at the energy minimum)

44
C14H24N4O2
H 3.035 -0.590 2.303
O -0.427 0.353 -3.226
H -2.740 0.152 -0.106
C 2.455 -2.786 -0.315
H 3.279 -0.811 -0.131
C -0.109 0.672 -2.088
H -2.547 1.840 -1.925
H -1.638 3.690 0.344
H 0.443 -3.412 -0.677
C 3.211 -1.717 0.473
H 0.190 2.260 -0.657
C -0.452 2.027 -1.510
C 2.507 -1.384 1.777
H -3.941 1.748 2.652
H 3.913 -2.657 -1.943
C 2.841 -2.780 -1.789
H 0.710 -0.594 2.328
C -1.904 2.037 -1.066
H -2.960 4.030 -0.792
N 0.496 -0.179 -1.228
H -4.248 2.113 0.147
H -0.666 -1.633 0.741
C -2.310 1.127 0.115
C -3.401 2.477 2.049
H 2.620 -3.764 0.142
H 2.531 -3.722 -2.258
C -2.428 3.245 -0.259
C -3.260 2.262 0.587
N -2.874 3.493 2.606
H 2.028 -1.579 -3.291
H 0.284 -2.861 1.592
O -3.108 3.470 3.993
H 2.496 -2.270 2.431
C 0.951 -2.484 -0.404
C 0.347 -2.002 0.907
N 2.118 -1.613 -2.287
N 1.152 -0.923 1.480
H 0.010 -1.849 -2.273
H -2.691 4.283 4.285
H 0.808 0.131 -0.318
H -0.288 2.775 -2.284
H 4.227 -2.060 0.675
C 0.820 -1.529 -1.616
H -1.480 1.011 0.815
SMILES: O=C(C[C@@H]1C[C@H](/C=N/O)C1)N[C@H]1NC[C@H]2CCNC[C@H]21

44
C14H24N4O2
C 1.247 1.749 1.776
N -0.698 -0.743 -3.168
C -1.326 1.717 1.254
C 1.378 -0.948 -2.002
C 1.012 -2.371 -1.596
O 1.796 2.086 -0.532
C 0.137 -0.094 -2.155
O -4.567 0.333 3.733
H -1.508 -0.169 -3.358
H 0.384 0.913 -2.485
H -4.718 -0.581 3.483
H 1.949 -0.628 1.058
H 0.067 3.372 1.037
H 2.026 2.399 2.179
C -0.794 2.888 2.983
H -0.654 3.891 3.378
H -3.729 2.514 3.821
H -1.279 0.679 1.582
H 2.370 -3.864 -0.739
H 4.073 -1.865 -0.821
H 0.487 -2.319 -0.633
H -0.602 2.155 3.768
C 1.690 1.300 0.399
H 3.166 0.134 -1.386
H 1.868 -1.000 -2.981
H 1.137 0.895 2.449
H -0.369 -0.017 -1.181
H 2.854 -3.211 -2.315
N -3.535 0.718 2.858
C -3.216 1.935 3.055
H 0.595 -3.088 -3.578
C 2.457 -0.588 -0.981
H -1.686 -2.076 -1.827
N 3.081 -1.872 -0.649
C 2.385 -2.966 -1.356
C -2.131 2.563 2.260
H -2.510 3.468 1.783
C -0.064 2.501 1.678
H -0.240 -3.992 -2.308
H -1.794 -2.466 -3.550
H -1.624 1.753 0.209
N 1.927 -0.024 0.255
C -1.128 -2.082 -2.777
C 0.084 -2.997 -2.617
SMILES: O=C(C[C@@H]1C[C@H](/C=N/O)C1)N[C@H]1NC[C@@H]2CCNC[C@H]21

49
C20H26N2O
C -5.310 -4.628 -2.484
C 0.632 0.568 -0.643
C 2.785 5.681 0.980
H -0.132 -1.206 1.790
H 2.610 1.182 1.245
C 0.232 -3.313 -0.823
C 0.542 0.772 0.892
H -0.991 -0.876 -0.536
H 0.064 1.230 -1.293
H -3.729 -6.908 -0.477
H 1.781 -1.950 -1.236
H 0.384 -1.831 -2.342
C -3.118 -3.864 -1.962
H 1.741 5.536 2.852
C 0.693 -1.971 -1.305
C -5.090 -5.790 -1.718
H -1.117 -5.544 -0.128
H 0.608 3.355 1.983
N -1.990 -3.067 -1.930
H 0.709 5.468 0.485
C -2.913 -5.031 -1.200
H 1.532 -1.154 1.173
C 1.576 3.038 1.572
H -6.263 -4.501 -2.977
N -1.638 -4.913 -0.710
C -4.336 -3.656 -2.616
C 1.677 3.580 0.147
C -1.143 -3.730 -1.177
C -3.892 -6.015 -1.062
C 2.673 5.168 2.411
H 3.488 5.558 3.022
C 1.638 1.514 1.631
C 2.676 3.644 2.443
H 1.768 5.458 -0.914
C 0.095 -0.864 -0.445
H 1.608 1.209 2.682
H 2.606 3.210 -0.303
C 0.519 -0.768 1.036
H -4.498 -2.763 -3.202
H 2.573 3.283 3.468
H 2.756 6.772 0.962
H 3.644 3.281 2.078
H -0.436 1.184 1.153
H -5.879 -6.525 -1.642
H 3.754 5.381 0.568
C 1.672 5.105 0.114
H 0.858 3.194 -0.461
H 1.675 0.555 -0.967
O 0.907 -4.054 -0.131
SMILES: O=C(C[C@@H]1C[C@H](CC2CCCCC2)C1)c1nc2ccccc2[nH]1

52
C18H28ClNO4
C 0.223 -4.797 -0.348
H 2.856 5.062 3.384
C -0.340 -4.165 -2.726
H -1.175 -4.864 -2.805
O -0.296 2.774 2.956
O 0.835 0.506 -0.821
C -0.718 1.758 -2.127
H -0.705 -0.387 0.237
H 0.924 0.519 -2.818
Cl -1.581 1.843 -3.684
C 1.888 4.595 3.477
H 1.394 5.085 1.355
C 0.677 5.450 3.438
H 0.966 -5.758 -2.120
H -1.841 -2.057 -0.631
H 1.457 -0.652 1.331
O -0.683 -0.605 -2.205
C -1.607 -3.051 -1.009
H -0.545 3.869 0.114
C 0.861 0.240 1.521
C 0.141 0.503 -2.055
H 0.798 6.515 3.318
N -0.890 -2.898 -2.273
C 0.179 3.390 2.017
C 0.457 -3.619 0.561
O 0.109 0.005 2.687
H 0.071 -4.029 -3.728
H -2.367 0.970 -1.027
H -2.560 -3.529 -1.251
C 0.046 -1.816 -2.344
H 1.637 -4.165 -1.854
H 1.003 -2.781 0.153
C -1.680 1.813 -0.954
H 1.842 3.699 4.078
H 0.833 -1.824 -1.580
H -0.045 2.612 -2.118
H -0.177 5.124 4.013
H 0.918 2.925 0.091
C -0.035 0.473 0.318
H -1.613 -4.302 0.778
H 1.558 1.076 1.647
H 0.647 -3.808 1.607
C -0.926 -3.897 0.047
H -2.267 2.730 -1.004
H 0.253 -5.769 0.125
C 0.716 -4.750 -1.786
H -1.598 1.644 1.186
H 0.523 -1.850 -3.330
H -0.230 0.859 2.982
C -0.058 3.003 0.577
C 1.016 4.590 2.237
C -0.890 1.740 0.361
SMILES: O=C(C[C@H]1C[C@H](Cl)[C@H](OCN2CC[C@H]3C[C@H]3C2)O[C@H]1CO)C1CC1

46
C19H24N2O
C -1.375 3.340 -0.894
H 1.591 -3.809 -1.100
C -0.813 -2.183 3.519
C 1.413 -1.477 2.957
H 0.711 -2.215 -2.763
H -0.223 -2.771 0.752
C 0.451 0.320 -2.492
H 3.067 -0.833 -1.778
H -2.387 -0.846 2.939
C -0.398 2.143 1.195
H -3.057 2.526 0.286
C 0.557 -2.415 3.529
H 0.686 2.119 1.157
C -0.149 -2.693 -0.332
C -0.472 -0.071 2.365
C 0.487 -0.680 -1.330
C 0.230 1.721 -1.981
C -1.006 3.339 0.574
H -1.489 -2.902 3.960
N -0.676 -1.372 -0.816
H -1.083 -0.874 -0.036
C 1.845 0.066 -3.153
H -2.970 4.342 0.307
C 1.303 -1.795 -1.941
H -1.139 4.253 -1.420
H 1.592 0.395 1.946
H 1.098 -0.233 -0.528
H -1.676 1.226 -1.197
H 0.955 -3.315 3.976
C -1.319 -1.023 2.942
H -0.747 -3.492 -0.771
O 1.144 2.484 -1.748
C -1.214 2.082 -1.696
H 2.007 -2.465 -0.022
H -0.569 4.271 0.909
H -2.148 1.186 1.816
C 0.907 -0.321 2.381
H 2.495 0.928 -3.029
C 1.325 -2.796 -0.808
C -2.448 3.409 0.157
C -1.064 1.133 1.768
N 2.459 -1.140 -2.530
H -0.369 0.039 -3.156
H 1.713 -0.118 -4.218
H -1.728 2.166 -2.659
H 2.481 -1.648 2.962
SMILES: O=C(C[C@H]1C[C@H]1/C=C/c1ccccc1)[C@H]1CN[C@H]2CCN[C@@H]21